Bond dissociation enthalpies of C#Cc1cc(C(N)=O)on1, calculated (gas phase, 298.15 K, from a machine-learned potential, ±0.02 eV):

| bond | radicals formed | bond dissociation enthalpy (eV) |
| --- | --- | --- |
| C-C | [C]#C + NC(=O)c1c[c]no1 | 6.150 |
| C-C | C#Cc1c[c]on1 + N[C]=O | 4.643 |
| C-N | C#Cc1cc([C]=O)on1 + amino radical, [NH2] | 4.479 |
| C-H | [C]#Cc1cc(C(N)=O)on1 + hydrogen atom, [H] | 5.825 |
| C-H | C#Cc1[c]c(C(N)=O)on1 + hydrogen atom, [H] | 5.357 |
| N-H | C#Cc1cc(C([NH])=O)on1 + hydrogen atom, [H] | 5.000 |